Calculated conformers (isolated molecules, atoms numbered as in the SMILES, hydrogens last, ±0.4 kJ/mol):

COC(=O)[C@H](CCCN)CS(C)(=O)=O:

conformer	shape	energy above the lowest (kJ/mol)
1	C1-O2-C3-O4 -8°; O2-C3-C5-C6 61°; C3-C5-C6-C7 54°; C5-C6-C7-C8 53°; C6-C7-C8-N9 52°	0.00
2	C1-O2-C3-O4 7°; O2-C3-C5-C6 -133°; C3-C5-C6-C7 71°; C5-C6-C7-C8 -70°; C6-C7-C8-N9 -58°; hydrogen bond N9-H···O4 2.26 Å	2.87
3	C1-O2-C3-O4 -1°; O2-C3-C5-C6 -56°; C3-C5-C6-C7 -65°; C5-C6-C7-C8 70°; C6-C7-C8-N9 59°	4.14
4	C1-O2-C3-O4 0°; O2-C3-C5-C6 -65°; C3-C5-C6-C7 -60°; C5-C6-C7-C8 -176°; C6-C7-C8-N9 61°	4.81
5	C1-O2-C3-O4 6°; O2-C3-C5-C6 -118°; C3-C5-C6-C7 62°; C5-C6-C7-C8 180°; C6-C7-C8-N9 180°	7.04

COC(=O)[C@H](CCF)CC(C)C:

conformer	shape	energy above the lowest (kJ/mol)
1	C1-O2-C3-O4 2°; O2-C3-C5-C6 -178°; C3-C5-C6-C7 72°; C5-C6-C7-F8 62°; C3-C5-C9-C10 73°	0.00
2	C1-O2-C3-O4 5°; O2-C3-C5-C6 59°; C3-C5-C6-C7 61°; C5-C6-C7-F8 -67°; C3-C5-C9-C10 -53°	0.56
3	C1-O2-C3-O4 -1°; O2-C3-C5-C6 -94°; C3-C5-C6-C7 -65°; C5-C6-C7-F8 178°; C3-C5-C9-C10 -65°	3.86
4	C1-O2-C3-O4 -4°; O2-C3-C5-C6 -64°; C3-C5-C6-C7 -62°; C5-C6-C7-F8 68°; C3-C5-C9-C10 -70°	4.35
5	C1-O2-C3-O4 4°; O2-C3-C5-C6 55°; C3-C5-C6-C7 62°; C5-C6-C7-F8 -65°; C3-C5-C9-C10 -174°	5.65

COC(=O)[C@H](CCN(C)C)COC(C)=O:

conformer	shape	energy above the lowest (kJ/mol)
1	C1-O2-C3-O4 4°; O2-C3-C5-C6 131°; C3-C5-C6-C7 -74°; C5-C6-C7-N8 57°; C6-C7-N8-C9 76°	0.00
2	C1-O2-C3-O4 -1°; O2-C3-C5-C6 76°; C3-C5-C6-C7 66°; C5-C6-C7-N8 64°; C6-C7-N8-C9 -159°	1.97
3	C1-O2-C3-O4 -1°; O2-C3-C5-C6 65°; C3-C5-C6-C7 177°; C5-C6-C7-N8 -50°; C6-C7-N8-C9 172°	3.63
4	C1-O2-C3-O4 -1°; O2-C3-C5-C6 -114°; C3-C5-C6-C7 63°; C5-C6-C7-N8 173°; C6-C7-N8-C9 68°	5.23
5	C1-O2-C3-O4 -1°; O2-C3-C5-C6 -78°; C3-C5-C6-C7 -60°; C5-C6-C7-N8 -173°; C6-C7-N8-C9 -68°	5.42

COC(=O)[C@H](CCOC(C)=O)CC(C)=O:

conformer	shape	energy above the lowest (kJ/mol)
1	C1-O2-C3-O4 0°; O2-C3-C5-C6 -85°; C3-C5-C6-C7 70°; C5-C6-C7-O8 176°; C6-C7-O8-C9 85°	0.00
2	C1-O2-C3-O4 1°; O2-C3-C5-C6 -57°; C3-C5-C6-C7 -60°; C5-C6-C7-O8 178°; C6-C7-O8-C9 180°	1.12
3	C1-O2-C3-O4 1°; O2-C3-C5-C6 -80°; C3-C5-C6-C7 173°; C5-C6-C7-O8 -177°; C6-C7-O8-C9 -178°	1.27
4	C1-O2-C3-O4 -1°; O2-C3-C5-C6 -48°; C3-C5-C6-C7 -173°; C5-C6-C7-O8 -55°; C6-C7-O8-C9 -180°	2.85
5	C1-O2-C3-O4 -3°; O2-C3-C5-C6 -18°; C3-C5-C6-C7 177°; C5-C6-C7-O8 77°; C6-C7-O8-C9 176°	3.19

COC(=O)[C@H](CCS)CC(=O)O:

conformer	shape	energy above the lowest (kJ/mol)
1	C1-O2-C3-O4 2°; O2-C3-C5-C6 -85°; C3-C5-C6-C7 -177°; C5-C6-C7-S8 -56°; C6-C7-S8-H21 -176°	0.00
2	C1-O2-C3-O4 -3°; O2-C3-C5-C6 -14°; C3-C5-C6-C7 78°; C5-C6-C7-S8 178°; C6-C7-S8-H21 64°	3.03
3	C1-O2-C3-O4 1°; O2-C3-C5-C6 -105°; C3-C5-C6-C7 76°; C5-C6-C7-S8 -78°; C6-C7-S8-H21 78°	3.15
4	C1-O2-C3-O4 2°; O2-C3-C5-C6 -154°; C3-C5-C6-C7 65°; C5-C6-C7-S8 176°; C6-C7-S8-H21 66°	4.51
5	C1-O2-C3-O4 3°; O2-C3-C5-C6 164°; C3-C5-C6-C7 176°; C5-C6-C7-S8 85°; C6-C7-S8-H21 60°	6.20

COC(=O)C[C@H](C=O)CCC(C)(C)C:

conformer	shape	energy above the lowest (kJ/mol)
1	C1-O2-C3-O4 1°; O2-C3-C5-C6 162°; C3-C5-C6-C7 -64°; C5-C6-C7-O8 -10°; C5-C6-C9-C10 -69°	0.00
2	C1-O2-C3-O4 1°; O2-C3-C5-C6 180°; C3-C5-C6-C7 -62°; C5-C6-C7-O8 -43°; C5-C6-C9-C10 -178°	2.44
3	C1-O2-C3-O4 -2°; O2-C3-C5-C6 -64°; C3-C5-C6-C7 76°; C5-C6-C7-O8 -139°; C5-C6-C9-C10 -58°	3.98
4	C1-O2-C3-O4 -1°; O2-C3-C5-C6 -165°; C3-C5-C6-C7 64°; C5-C6-C7-O8 9°; C5-C6-C9-C10 -54°	4.24
5	C1-O2-C3-O4 -1°; O2-C3-C5-C6 141°; C3-C5-C6-C7 67°; C5-C6-C7-O8 -150°; C5-C6-C9-C10 -58°	5.40